Torsional energies, calculated (isolated molecules, the rest relaxed at each angle, atoms numbered as in the SMILES, hydrogens last, ±0.1 kcal/mol)

CC(=O)/C=C/[Si](C)(C)C

C1-C2-C4-C5 angle (degrees),relative energy (kcal/mol)
0,0.0
15,0.3
30,1.1
45,2.2
60,3.6
75,5.0
90,5.7
105,5.1
120,3.9
135,2.5
150,1.5
165,0.9
180,0.7
195,0.9
210,1.5
225,2.5
240,3.9
255,5.1
270,5.7
285,5.0
300,3.6
315,2.2
330,1.1
345,0.3

CC(C)(C)CN=C=N

C1-C2-C5-N6 angle (degrees),relative energy (kcal/mol)
0,5.7
15,4.6
30,2.4
45,0.6
60,0.0
75,0.8
90,2.9
105,4.9
120,5.7
135,4.6
150,2.4
165,0.8
180,0.0
195,0.8
210,2.4
225,4.6
240,5.7
255,4.9
270,2.9
285,0.8
300,0.0
315,0.6
330,2.4
345,4.6

[SiH3]c1ccnc(Cc2ccccc2)n1

N5-C6-C7-C8 angle (degrees),relative energy (kcal/mol)
0,1.9
15,1.8
30,1.6
45,1.1
60,0.6
75,0.1
90,0.0
105,0.2
120,0.6
135,1.1
150,1.4
165,1.6
180,1.6
195,1.6
210,1.4
225,1.1
240,0.6
255,0.2
270,0.0
285,0.1
300,0.6
315,1.1
330,1.6
345,1.8

CC[C@@H](Br)C(C)C

C2-C3-C5-C6 angle (degrees),relative energy (kcal/mol)
0,5.2
15,4.0
30,2.2
45,1.0
60,0.9
75,1.6
90,2.8
105,4.5
120,4.9
135,3.5
150,1.5
165,0.1
180,0.0
195,1.5
210,4.5
225,7.7
240,8.8
255,7.0
270,4.2
285,1.8
300,0.6
315,0.6
330,2.0
345,4.3